Bond dissociation enthalpies of CSC1CCCC(C=O)O1, calculated (isolated molecules, 298.15 K, some bonds left out, ±0.02 eV)

bond: radicals formed; bond dissociation enthalpy (eV)
C-S: C[S] + O=CC1CCC[CH]O1; 3.128
C-S: [CH3] (methyl radical) + O=CC1CCCC([S])O1; 3.250
C-C: CSC1CCC[CH]O1 + [CH]=O (formyl radical); 3.503
C-H: CSC1CCCC([C]=O)O1 + [H] (hydrogen atom); 3.911
C-H: CS[C]1CCCC(C=O)O1 + [H] (hydrogen atom); 4.021
C-H: [CH2]SC1CCCC(C=O)O1 + [H] (hydrogen atom); 4.097
C-H: CSC1[CH]CCC(C=O)O1 + [H] (hydrogen atom); 4.293
C-H: CSC1C[CH]CC(C=O)O1 + [H] (hydrogen atom); 4.307
C-H: CSC1CC[CH]C(C=O)O1 + [H] (hydrogen atom); 4.349